## Computed geometry (isolated molecules, Å, at the energy minimum)

### C#Cc1ccnc(C=O)n1, C7H4N2O

Rotational constants (GHz): 3.198, 0.888, 0.695

14
C#Cc1ccnc(C=O)n1
C 1.846 2.011 -0.708
C -0.321 -0.819 -0.105
C 0.746 1.183 -0.103
H 2.421 1.471 -1.476
C -0.592 -3.266 -1.050
N -0.007 1.730 0.851
O 2.081 3.147 -0.393
C -0.964 0.945 1.342
N 0.649 -0.044 -0.611
C -0.457 -2.145 -0.628
H -1.949 -0.979 1.300
C -1.169 -0.353 0.896
H -1.587 1.371 2.118
H -0.696 -4.252 -1.431

### c1ccc(OCc2ccoc2)cc1, C11H10O2

Rotational constants (GHz): 3.162, 0.324, 0.309

23
c1ccc(OCc2ccoc2)cc1
C -1.374 -2.267 3.514
H 0.822 0.791 1.376
C -0.549 -0.254 3.422
H 1.289 -0.810 0.776
C 0.803 1.558 -3.600
C 1.330 0.900 -1.331
H -1.894 -3.061 4.015
H -1.230 1.213 -4.210
H -1.916 0.250 -2.031
C -0.509 1.126 -3.409
C 1.711 1.441 -2.560
C -0.278 -0.821 2.221
H -0.340 0.715 3.836
O -1.213 -1.120 4.229
C -0.903 0.587 -2.197
C 0.017 0.473 -1.152
C 0.442 -0.192 1.086
C -0.824 -2.147 2.283
H 2.057 0.825 -0.537
O -0.469 -0.064 0.001
H 2.732 1.772 -2.692
H 1.108 1.979 -4.547
H -0.812 -2.893 1.509

### C=CCS/C=C\c1cccs1, C9H10S2

Rotational constants (GHz): 2.594, 0.348, 0.313

21
C=CCS/C=C\c1cccs1
S -0.923 3.562 -1.069
C -0.394 1.923 -0.927
H 0.911 0.637 -2.086
H -0.007 4.780 -2.971
C 0.469 1.611 -1.954
H -1.641 -3.748 2.717
C 1.100 -2.206 1.243
H -0.498 -2.488 3.439
S 0.851 -0.991 -0.088
H 1.380 -1.682 2.155
C -0.781 -3.105 2.597
C 0.695 2.698 -2.838
H -1.710 1.566 0.741
C -0.889 1.134 0.182
H -0.938 -0.536 1.449
H -0.390 -3.697 0.622
C -0.447 -0.063 0.608
H 1.958 -2.786 0.903
C -0.087 -3.079 1.459
H 1.337 2.647 -3.703
C 0.004 3.822 -2.480

### COC(=O)CSCC1CC1, C7H12O2S

Rotational constants (GHz): 2.394, 0.589, 0.528

22
COC(=O)CSCC1CC1
C 0.748 -1.418 2.653
C -0.683 2.023 -3.398
H 1.328 -0.983 0.562
H -1.210 2.871 -3.819
H -0.240 -3.266 1.915
S -1.258 0.857 0.981
C -0.853 -0.889 0.693
C 0.503 -1.309 1.179
C 0.132 1.675 0.162
H 0.297 1.911 -3.856
H -0.082 -1.183 3.303
O 0.617 0.397 -1.807
H -0.973 -1.117 -0.365
H 1.717 -1.135 3.034
H 1.555 -3.219 1.619
H -0.004 2.738 0.343
C 0.118 1.377 -1.309
O -0.551 2.306 -2.001
C 0.651 -2.664 1.816
H -1.633 -1.418 1.243
H -1.250 1.108 -3.543
H 1.071 1.339 0.594

### NS(=O)(=O)c1ccnc(NCc2ccnc3c2CCCCCC3)n1, C16H21N5O2S

Rotational constants (GHz): 0.382, 0.141, 0.127

45
NS(=O)(=O)c1ccnc(NCc2ccnc3c2CCCCCC3)n1
C -1.383 -1.105 -1.765
H 1.240 3.672 2.237
H -0.089 1.871 2.619
C -2.298 1.067 -2.570
N -2.048 -2.355 1.610
N -1.992 -1.544 -0.524
C -0.211 2.529 -1.615
C 1.162 3.068 1.331
H -1.984 -3.083 3.518
C -0.110 -3.437 2.504
C -2.226 2.443 -2.709
H -0.108 4.474 0.310
H 0.935 4.236 -1.954
H -3.124 0.517 -3.004
H 0.409 -3.917 3.317
C -1.290 0.400 -1.879
C 0.828 0.532 -0.473
H -0.843 2.298 1.107
C -1.353 -2.213 0.459
C -0.232 1.147 -1.344
H -0.355 -0.077 1.226
H 0.996 -0.512 -0.734
H 1.856 -3.972 -1.180
C 0.945 3.419 -1.233
H 2.145 2.607 1.193
H -3.009 2.990 -3.218
N -0.114 -2.666 0.233
H -0.402 -1.566 -1.820
H -1.975 -1.478 -2.601
H 1.769 -5.429 -0.329
C 0.878 4.022 0.173
C 0.104 1.978 1.551
N -1.197 3.162 -2.266
H -2.883 -1.162 -0.257
O 2.554 -4.601 2.028
C 0.478 0.597 1.021
H 1.893 2.891 -1.354
H 1.776 1.043 -0.633
N 2.200 -4.519 -0.403
O 2.881 -2.474 0.767
C 0.478 -3.242 1.274
H 1.336 0.211 1.577
H 1.603 4.837 0.213
S 2.183 -3.692 0.998
C -1.422 -2.966 2.600